Electron affinities of radicals, computed (isolated molecules, 298.15 K, ±0.4 kcal/mol)

| radical | anion | electron affinity (kcal/mol) |
| --- | --- | --- |
| CCC=CC[O] | CCC=CC[O-] | 44.6 |